Electron affinities of radicals, calculated (isolated molecules, 298.15 K, from a machine-learned potential, ±1.9 kJ/mol):

| radical | anion | electron affinity (kJ/mol) |
| --- | --- | --- |
| CC1CC[C](O)C1=O | CC1CC[C-](O)C1=O | 129.0 |
| C[C]1CCCC1=O | C[C-]1CCCC1=O | 143.2 |
| CC1CC[CH]C1=O | CC1CC[CH-]C1=O | 161.7 |
| C[C]1CCC(O)C1=O | C[C-]1CCC(O)C1=O | 184.5 |
| CC[C]1CCC(c2ccc(C#N)cc2)C1=O | CC[C-]1CCC(c2ccc(C#N)cc2)C1=O | 207.7 |
| CC1CCC([O])C1=O | CC1CCC([O-])C1=O | 221.2 |
| CCC1CC[C](c2ccc(C#N)cc2)C1=O | CCC1CC[C-](c2ccc(C#N)cc2)C1=O | 252.1 |